**Isomers of C12H16F3N3OS, computed (gas phase, 298.15 K, machine-learned potential, ±4 kJ/mol)**

| isomer | ΔH relative to the lowest isomer listed (kJ/mol) |
| --- | --- |
| FC(F)(F)O[C@@H]1CCCS[C@H]1CCCc1nccnn1 | 0 |
| FC(F)(F)[C@@H]1NC[C@H]1CS[C@@H]1CCCc2nonc2C1 | 193 |